**Bond strengths of NCN=CCBr, calculated (isolated molecules, 298.15 K, machine-learned potential, ±1.8 kJ/mol)**

bond  radicals formed                     bond dissociation enthalpy (kJ/mol)
N-H   [NH]CN=CCBr + hydrogen atom, [H]    426
C-H   NCN=[C]CBr + hydrogen atom, [H]     414
C-C   [CH]=NCN + [CH2]Br                  373
C-H   NCN=C[CH]Br + hydrogen atom, [H]    372
C-N   amino radical, [NH2] + [CH2]N=CCBr  318
C-H   N[CH]N=CCBr + hydrogen atom, [H]    314
C-N   [CH2]N + [N]=CCBr                   304
C-Br  [CH2]C=NCN + bromine atom, [Br]     247